Reaction enthalpies from bond strengths, computed (isolated molecules, 298.15 K, bond dissociation enthalpies in kcal/mol, ±0.6 kcal/mol)

COC(=S)Cc1cccs1 + OO (hydrogen peroxide) -> Oc1cccs1 (2-hydroxythiophene) + COC(=S)CO: ΔH -49.0 kcal/mol
  broken: C-C in COC(=S)Cc1cccs1 96.5, O-O in OO (hydrogen peroxide) 50.1
  formed: C-O in Oc1cccs1 (2-hydroxythiophene) 110.6, C-O in COC(=S)CO 85.0

COCC(=S)OCc1ccccc1 + N (ammonia) -> NCc1ccccc1 (aminomethylbenzene) + COCC(O)=S: ΔH 1.6 kcal/mol
  broken: C-O in COCC(=S)OCc1ccccc1 52.3, N-H in N (ammonia) 107.2
  formed: C-N in NCc1ccccc1 (aminomethylbenzene) 73.0, O-H in COCC(O)=S 84.9